# Computed reaction enthalpies from bond strengths (isolated molecules, 298.15 K, bond dissociation enthalpies in kJ/mol, from a machine-learned potential, ±2 kJ/mol)

COC(=O)C=CC#N + methane, C → dimethyl ether, COC + N#CC=CC=O
Broken: O-C in COC(=O)C=CC#N 425, C-H in methane, C 438
Formed: O-C in dimethyl ether, COC 349, C-H in N#CC=CC=O 381
ΔH = 863 - 730 = 133 kJ/mol